Enthalpies of isomers, computed (isolated molecules, 298.15 K, from a machine-learned potential, ±0.03 eV)

C18H16N2O:

isomer: ΔH relative to the lowest isomer listed (eV)
C(=C\c1cnno1)/c1ccc2ccc3c(c2c1)CCCC3: 1.608
N#Cc1ccc(CC(=O)c2ccccc2)c2c1CCCN2: 0.000
Nc1ccc(/N=C/c2cccc3ccccc23)c(CO)c1: 0.286
c1ccc(CO[C@@H]2CCc3c2ccc2ncccc32)nc1: 0.418
OCCc1ccccc1/N=N/c1cccc2ccccc12: 1.244

C11H14N2:

C#Cc1cc(C(C)C)nc(CC)n1: 1.310
CC(C)c1cccc(C#N)c1CN: 0.000